Electron affinities of radicals, computed (isolated molecules, 298.15 K, ±2 kJ/mol)

| radical | anion | electron affinity (kJ/mol) |
| --- | --- | --- |
| O=C1[CH]CC(C(F)F)N1 | O=C1[CH-]CC(C(F)F)N1 | 174 |
| C=C(C)C1CC[CH]C1=O | C=C(C)C1CC[CH-]C1=O | 175 |
| C=C(C)[C]1CCCC1=O | C=C(C)[C-]1CCCC1=O | 175 |
| CS[C]1CC(SC)OC1=O | CS[C-]1CC(SC)OC1=O | 189 |
| [NH]c1cccc(C(=O)NCc2ccccc2)c1 | [NH-]c1cccc(C(=O)NCc2ccccc2)c1 | 191 |
| [C]#CN1CCC(CO)CC1 | [C-]#CN1CCC(CO)CC1 | 195 |
| [CH2]C(=O)Nc1nc(C2CC2)co1 | [CH2-]C(=O)Nc1nc(C2CC2)co1 | 198 |
| [CH2]C(=O)C1(S)CC1 | [CH2-]C(=O)C1(S)CC1 | 199 |
| C#CN1CCC(C[O])CC1 | C#CN1CCC(C[O-])CC1 | 206 |
| [NH]c1cc2ccc(C(N)=O)cc2o1 | [NH-]c1cc2ccc(C(N)=O)cc2o1 | 222 |
| CC(=O)C1([S])CC1 | CC(=O)C1([S-])CC1 | 226 |
| CC(=O)[N]c1nc(C2CC2)co1 | CC(=O)[N-]c1nc(C2CC2)co1 | 260 |
| CC[CH]C(=O)C(=O)O | CC[CH-]C(=O)C(=O)O | 265 |
| [CH2]S(=O)(=O)c1nc(F)cs1 | [CH2-]S(=O)(=O)c1nc(F)cs1 | 275 |
| [NH]C(=O)c1ccc2cc(N)oc2c1 | [NH-]C(=O)c1ccc2cc(N)oc2c1 | 283 |
| Nc1cccc(C(=O)[N]Cc2ccccc2)c1 | Nc1cccc(C(=O)[N-]Cc2ccccc2)c1 | 293 |
| O=C1CCC(C(F)F)[N]1 | O=C1CCC(C(F)F)[N-]1 | 294 |